Conformers of CSCC#CCS(C)(=O)=O (calculated, isolated molecules, atoms numbered as in the SMILES, hydrogens last, from a machine-learned potential, ±0.4 kJ/mol)

conformer: shape, ΔE (kJ/mol)
1: C1-S2-C3-C4 63°; C5-C6-S7-C8 58°, 0.00
2: C1-S2-C3-C4 -59°; C5-C6-S7-C8 62°, 4.87
3: C1-S2-C3-C4 64°; C5-C6-S7-C8 -58°, 7.52
4: C1-S2-C3-C4 63°; C5-C6-S7-C8 -57°, 8.65